**Calculated conformers (gas phase, atoms numbered as in the SMILES, hydrogens last, machine-learned potential, ±0.4 kJ/mol)**

**C=C(CO/C=C\CC)[S@](C)=O**

conformer	shape	relative energy (kJ/mol)
1	C1-C2-C3-O4 -116°; C2-C3-O4-C5 68°; C3-O4-C5-C6 -167°; C5-C6-C7-C8 121°; C1-C2-S9-C10 113°	0.00
2	C1-C2-C3-O4 -117°; C2-C3-O4-C5 68°; C3-O4-C5-C6 -168°; C5-C6-C7-C8 -115°; C1-C2-S9-C10 111°	0.83
3	C1-C2-C3-O4 -121°; C2-C3-O4-C5 -174°; C3-O4-C5-C6 -168°; C5-C6-C7-C8 -108°; C1-C2-S9-C10 108°	4.44
4	C1-C2-C3-O4 112°; C2-C3-O4-C5 157°; C3-O4-C5-C6 168°; C5-C6-C7-C8 110°; C1-C2-S9-C10 -104°	7.09
5	C1-C2-C3-O4 110°; C2-C3-O4-C5 162°; C3-O4-C5-C6 161°; C5-C6-C7-C8 -127°; C1-C2-S9-C10 -106°	7.33

**CCOc1cc([C@H](N)C(F)(F)F)[nH]c1[C@H](C(C)=O)N(C)CNN**

conformer	shape	relative energy (kJ/mol)
1	C1-C2-O3-C4 177°; C2-O3-C4-C5 11°; C5-C6-C7-N8 -108°; C6-C7-N8-H31 -174°; C6-C7-C9-F10 -178°	0.00
2	C1-C2-O3-C4 -179°; C2-O3-C4-C5 -4°; C5-C6-C7-N8 -150°; C6-C7-N8-H31 61°; C6-C7-C9-F10 56°	10.53
3	C1-C2-O3-C4 -179°; C2-O3-C4-C5 -4°; C5-C6-C7-N8 -106°; C6-C7-N8-H31 -51°; C6-C7-C9-F10 -171°	14.66
4	C1-C2-O3-C4 76°; C2-O3-C4-C5 11°; C5-C6-C7-N8 -148°; C6-C7-N8-H31 61°; C6-C7-C9-F10 177°	16.16
5	C1-C2-O3-C4 -72°; C2-O3-C4-C5 -18°; C5-C6-C7-N8 157°; C6-C7-N8-H31 -70°; C6-C7-C9-F10 -179°	17.03

**CC(=O)CC=C=CCS(C)(=O)=O**

conformer	shape	relative energy (kJ/mol)
1	C1-C2-C4-C5 160°; C2-C4-C5-C6 71°; C6-C7-C8-S9 119°; C7-C8-S9-C10 -66°	0.00
2	C1-C2-C4-C5 176°; C2-C4-C5-C6 -124°; C6-C7-C8-S9 110°; C7-C8-S9-C10 -64°	1.90
3	C1-C2-C4-C5 177°; C2-C4-C5-C6 -124°; C6-C7-C8-S9 114°; C7-C8-S9-C10 -66°	1.91
4	C1-C2-C4-C5 104°; C2-C4-C5-C6 -114°; C6-C7-C8-S9 -92°; C7-C8-S9-C10 -176°	2.19
5	C1-C2-C4-C5 -86°; C2-C4-C5-C6 110°; C6-C7-C8-S9 -116°; C7-C8-S9-C10 66°	5.01

**CC(=O)OC/C=C/C(=O)CO**

conformer	shape	relative energy (kJ/mol)
1	C1-C2-O4-C5 180°; C2-O4-C5-C6 -179°; O4-C5-C6-C7 0°; C6-C7-C8-O9 0°; C7-C8-C10-O11 180°; hydrogen bond O11-H···O9 2.02 Å	0.00
2	C1-C2-O4-C5 -180°; C2-O4-C5-C6 -180°; O4-C5-C6-C7 0°; C6-C7-C8-O9 180°; C7-C8-C10-O11 -179°; hydrogen bond O11-H···O9 1.98 Å	2.37
3	C1-C2-O4-C5 -180°; C2-O4-C5-C6 -176°; O4-C5-C6-C7 -128°; C6-C7-C8-O9 -178°; C7-C8-C10-O11 -178°; hydrogen bond O11-H···O9 1.99 Å	4.69
4	C1-C2-O4-C5 180°; C2-O4-C5-C6 -177°; O4-C5-C6-C7 -130°; C6-C7-C8-O9 3°; C7-C8-C10-O11 -180°; hydrogen bond O11-H···O9 2.03 Å	5.53

**CC(=O)OC/C=C\C(=O)CO**

conformer	shape	relative energy (kJ/mol)
1	C1-C2-O4-C5 178°; C2-O4-C5-C6 74°; O4-C5-C6-C7 175°; C6-C7-C8-O9 -1°; C7-C8-C10-O11 -180°; hydrogen bond O11-H···O9 2.02 Å	0.00
2	C1-C2-O4-C5 -177°; C2-O4-C5-C6 -77°; O4-C5-C6-C7 -164°; C6-C7-C8-O9 -8°; C7-C8-C10-O11 -179°; hydrogen bond O11-H···O9 2.02 Å	0.42
3	C1-C2-O4-C5 -178°; C2-O4-C5-C6 -179°; O4-C5-C6-C7 -178°; C6-C7-C8-O9 -1°; C7-C8-C10-O11 180°; hydrogen bond O11-H···O9 2.02 Å	1.82
4	C1-C2-O4-C5 -179°; C2-O4-C5-C6 -76°; O4-C5-C6-C7 115°; C6-C7-C8-O9 51°; C7-C8-C10-O11 30°; hydrogen bond O11-H···O3 2.02 Å	6.87

**CC(C)[C@H](O)C(=O)C[S@](C)=O**

conformer	shape	relative energy (kJ/mol)
1	C1-C2-C4-O5 66°; C2-C4-O5-H20 -179°; C2-C4-C6-O7 -78°; C4-C6-C8-S9 89°; C6-C8-S9-C10 64°; hydrogen bond O5-H···O11 1.85 Å	0.00
2	C1-C2-C4-O5 -177°; C2-C4-O5-H20 -173°; C2-C4-C6-O7 -87°; C4-C6-C8-S9 93°; C6-C8-S9-C10 68°; hydrogen bond O5-H···O11 1.84 Å	0.94
3	C1-C2-C4-O5 62°; C2-C4-O5-H20 -74°; C2-C4-C6-O7 -37°; C4-C6-C8-S9 -91°; C6-C8-S9-C10 173°; hydrogen bond O5-H···O11 1.85 Å	8.12
4	C1-C2-C4-O5 -173°; C2-C4-O5-H20 -53°; C2-C4-C6-O7 -72°; C4-C6-C8-S9 -71°; C6-C8-S9-C10 178°; hydrogen bond O5-H···O11 1.87 Å	12.74